Deprotonation enthalpies, calculated (gas phase, 298.15 K, ±2 kJ/mol):

O=CC1CC([N+](=O)[O-])CCC1=O:

ion formed: atom | deprotonation enthalpy (kJ/mol)
O=C[C-]1CC([N+](=O)[O-])CCC1=O: C | 1363
O=CC1C[C-]([N+](=O)[O-])CCC1=O: C | 1433
O=CC1CC([N+](=O)[O-])C[CH-]C1=O: C | 1439

CSC1CCC(=O)C(S(C)(=O)=O)C1:

CSC1CCC(=O)[C-](S(C)(=O)=O)C1: C | 1416
CSC1C[CH-]C(=O)C(S(C)(=O)=O)C1: C | 1454
[CH2-]S(=O)(=O)C1CC(SC)CCC1=O: C | 1493